**Conformers (calculated, gas phase, atoms numbered as in the SMILES, hydrogens last, machine-learned potential, ±0.4 kJ/mol)**

**O=C1OC[C@H](Oc2ccccc2)[C@@H]1c1cccs1**

conformer	shape	energy above the lowest (kJ/mol)
1	C4-C5-O6-C7 155°; C5-O6-C7-C8 -173°; C5-C13-C14-C15 -74°	0.00
2	C4-C5-O6-C7 170°; C5-O6-C7-C8 -2°; C5-C13-C14-C15 -89°	2.05
3	C4-C5-O6-C7 78°; C5-O6-C7-C8 -178°; C5-C13-C14-C15 130°	2.91
4	C4-C5-O6-C7 176°; C5-O6-C7-C8 -10°; C5-C13-C14-C15 108°	4.14

**C[Si](C)(C)C[Si@](C)(CCl)C[Si@](C)(CS(N)(=O)=O)c1ncn[nH]1**

conformer	shape	energy above the lowest (kJ/mol)
1	C1-Si2-C5-Si6 159°; Si2-C5-Si6-C7 172°; C5-Si6-C8-Cl9 60°; C5-Si6-C10-Si11 -72°; Si6-C10-Si11-C12 -78°; hydrogen bond N22-H···O16 1.95 Å	0.00
2	C1-Si2-C5-Si6 162°; Si2-C5-Si6-C7 50°; C5-Si6-C8-Cl9 -51°; C5-Si6-C10-Si11 179°; Si6-C10-Si11-C12 168°; hydrogen bond N15-H···N19 1.98 Å	0.36
3	C1-Si2-C5-Si6 -68°; Si2-C5-Si6-C7 131°; C5-Si6-C8-Cl9 -175°; C5-Si6-C10-Si11 65°; Si6-C10-Si11-C12 172°; hydrogen bond N22-H···O16 1.98 Å	1.25
4	C1-Si2-C5-Si6 -166°; Si2-C5-Si6-C7 -50°; C5-Si6-C8-Cl9 -45°; C5-Si6-C10-Si11 67°; Si6-C10-Si11-C12 -45°; hydrogen bond N22-H···O16 2.09 Å	6.67
5	C1-Si2-C5-Si6 76°; Si2-C5-Si6-C7 -49°; C5-Si6-C8-Cl9 65°; C5-Si6-C10-Si11 67°; Si6-C10-Si11-C12 -51°; hydrogen bond N22-H···O17 2.03 Å	8.23

**COC(=O)C[C@H](Br)OC**

conformer	shape	energy above the lowest (kJ/mol)
1	C1-O2-C3-O4 1°; O2-C3-C5-C6 -155°; C3-C5-C6-Br7 -168°; C5-C6-O8-C9 -166°	0.00
2	C1-O2-C3-O4 0°; O2-C3-C5-C6 143°; C3-C5-C6-Br7 -69°; C5-C6-O8-C9 -171°	1.72
3	C1-O2-C3-O4 1°; O2-C3-C5-C6 45°; C3-C5-C6-Br7 -177°; C5-C6-O8-C9 -169°	3.25
4	C1-O2-C3-O4 -3°; O2-C3-C5-C6 -46°; C3-C5-C6-Br7 -59°; C5-C6-O8-C9 -171°	4.18
5	C1-O2-C3-O4 1°; O2-C3-C5-C6 68°; C3-C5-C6-Br7 179°; C5-C6-O8-C9 52°	8.81

**CO[C@H]1C[C@H](C(C)=O)C(=O)O1**

conformer	shape	energy above the lowest (kJ/mol)
1	C1-O2-C3-C4 179°; C4-C5-C6-C7 168°	0.00
2	C1-O2-C3-C4 174°; C4-C5-C6-C7 168°	3.47
3	C1-O2-C3-C4 179°; C4-C5-C6-C7 -83°	10.06

**CO[C@H]1C[C@@H](C(C)=O)C(=O)O1**

conformer	shape	energy above the lowest (kJ/mol)
1	C1-O2-C3-C4 180°; C4-C5-C6-C7 145°	0.00
2	C1-O2-C3-C4 175°; C4-C5-C6-C7 -171°	1.75
3	C1-O2-C3-C4 -60°; C4-C5-C6-C7 -171°	6.35
4	C1-O2-C3-C4 175°; C4-C5-C6-C7 81°	8.29
5	C1-O2-C3-C4 -176°; C4-C5-C6-C7 -69°	11.99

**CCO[C@H]1CN[C@H](/C=N/c2cccnc2)[C@]2(B(O)O)CCC[C@H]12**

conformer	shape	energy above the lowest (kJ/mol)
1	C1-C2-O3-C4 84°; C2-O3-C4-C5 86°; N6-C7-C8-N9 148°; C8-N9-C10-C11 -42°; C7-C16-B17-O18 -20°; O3 on C4 equatorial; C8 on C7 equatorial; B17 on C16 equatorial; C20 on C16 axial; C22 on C23 equatorial; hydrogen bond O18-H···N9 1.86 Å	0.00
2	C1-C2-O3-C4 175°; C2-O3-C4-C5 78°; N6-C7-C8-N9 -149°; C8-N9-C10-C11 -46°; C7-C16-B17-O18 46°; O3 on C4 equatorial; C8 on C7 equatorial; B17 on C16 equatorial; C20 on C16 axial; C22 on C23 equatorial	2.77
3	C1-C2-O3-C4 177°; C2-O3-C4-C5 81°; N6-C7-C8-N9 -156°; C8-N9-C10-C11 -136°; C7-C16-B17-O18 46°; O3 on C4 equatorial; C8 on C7 equatorial; B17 on C16 equatorial; C20 on C16 axial; C22 on C23 equatorial	12.71
4	C1-C2-O3-C4 85°; C2-O3-C4-C5 84°; N6-C7-C8-N9 149°; C8-N9-C10-C11 41°; C7-C16-B17-O18 151°; hydrogen bond O19-H···N9 1.86 Å	15.34
5	C1-C2-O3-C4 83°; C2-O3-C4-C5 90°; N6-C7-C8-N9 159°; C8-N9-C10-C11 -42°; C7-C16-B17-O18 -120°; O3 on C4 equatorial; C8 on C7 equatorial; B17 on C16 equatorial; C20 on C16 axial; C22 on C23 equatorial	16.96